**Calculated geometry (gas phase, Å, at the energy minimum)**

47
C15H23N3O3S3
H 3.97 3.53 -1.80
N -1.17 -5.64 2.91
H 1.74 2.09 -4.35
H -2.47 -1.76 3.25
C -3.26 -1.42 1.25
C 1.36 0.41 -3.01
S 0.08 -4.75 4.90
H 0.07 -7.02 3.92
C -2.41 -3.62 2.18
H -3.42 -3.92 2.46
N -0.89 -3.68 4.11
H -0.45 -1.02 -0.59
H 2.04 4.58 -2.71
C 1.84 3.93 -1.86
H 1.55 1.18 0.79
H -2.23 -3.99 1.17
H 3.38 4.51 -0.48
C 1.13 2.67 -2.34
H 2.98 1.83 -3.11
C 3.04 2.38 -0.23
S -0.62 -1.55 1.74
H -3.47 -0.41 1.59
C -0.33 -6.02 3.83
H 3.62 2.51 0.69
H -3.06 -0.74 -0.82
O 1.22 0.41 -1.58
H 3.47 1.52 -0.74
H -4.20 -1.96 1.19
O -1.29 3.01 -0.40
C 3.14 3.64 -1.10
H 0.19 2.96 -2.80
C -2.55 -1.36 -0.10
H 0.39 0.25 -3.47
O -1.57 1.12 -2.02
C -2.30 -2.10 2.23
H 1.11 2.89 0.61
C -1.17 -0.78 0.19
H 2.04 -0.41 -3.26
S -0.95 1.70 -0.86
C 1.91 1.79 -3.32
C 0.84 1.70 -1.16
H -2.43 -2.36 -0.52
H -0.93 1.02 1.27
H 1.15 4.48 -1.21
C 1.59 2.04 0.12
C -1.45 -4.31 3.10
N -1.24 0.68 0.37

Structure: O=S(=O)(N[C@@H]1CC[C@@H](Cc2ncsn2)S1)[C@]12CCCC[C@H]1CCO2

34
C14H11F3N2O3S
H 1.50 -0.14 -4.25
C 1.14 0.55 -1.56
C 1.88 0.05 0.81
H 2.70 -0.29 2.76
N 4.06 -0.75 1.30
C 3.37 -0.52 -0.89
F -5.34 0.18 3.72
C -5.01 1.16 2.87
H 0.39 1.15 -1.02
O 0.71 0.59 1.34
S 3.88 -0.70 -2.57
N 4.30 -0.87 -0.01
C 2.87 -0.34 1.70
F -5.34 2.32 3.44
H 0.13 -1.34 -1.79
C -1.57 0.50 1.79
H 2.34 -2.53 -2.54
H -0.49 -0.05 -2.80
F -5.77 1.01 1.79
H 1.69 1.24 -2.21
C -2.86 0.07 1.88
H -3.24 -0.87 1.52
C 0.43 -0.50 -2.42
C -3.56 1.12 2.54
H -2.73 3.05 3.28
H 0.63 -1.66 -4.20
C 2.53 -1.72 -3.24
C 1.25 -0.98 -3.61
O -0.45 -1.25 0.69
C -0.41 -0.17 1.21
C -2.65 2.09 2.80
C 2.11 0.01 -0.55
H 2.97 -2.15 -4.13
O -1.43 1.73 2.36

Structure: O=C(Oc1cnnc2c1CCCCS2)c1cc(C(F)(F)F)co1

22
C7H11NO3
H -0.56 -2.14 -1.14
H 0.49 1.66 1.51
H 0.32 0.72 3.82
C 1.00 0.17 -0.73
C 0.17 -0.17 0.47
H 1.73 0.44 1.78
C -1.97 -0.72 -0.41
N 1.42 1.16 -2.89
H -1.12 0.31 2.89
H 0.26 -1.25 0.66
H 2.05 -0.11 -0.71
C -1.58 -1.82 -1.06
H -2.34 -2.41 -1.55
C -0.05 0.15 2.97
H 0.13 -0.91 3.16
H -3.00 -0.41 -0.37
O 2.59 0.81 -2.84
O -1.20 0.16 0.29
C 0.66 0.60 1.69
O 0.91 1.78 -3.81
C 0.54 0.83 -1.78
H -0.47 1.16 -1.94

Structure: C=CO[C@@H](/C=C/[N+](=O)[O-])CC